## Bond dissociation enthalpies (calculated, gas phase, 298.15 K, from a machine-learned potential, ±0.5 kcal/mol)

### CS(=O)(=O)CC=CS

bond: radicals formed, bond dissociation enthalpy (kcal/mol)
- C-S: [CH3] + O=[S](=O)CC=CS, 71.9
- C-S: C[S](=O)=O + [CH2]C=CS, 56.1
- C-C: [CH2]S(C)(=O)=O + [CH]=CS, 105.4
- C-S: [CH]=CCS(C)(=O)=O + [SH], 87.7
- C-H: [CH2]S(=O)(=O)CC=CS + [H], 104.6
- C-H: CS(=O)(=O)[CH]C=CS + [H], 85.1
- C-H: CS(=O)(=O)C[C]=CS + [H], 108.9
- C-H: CS(=O)(=O)CC=[C]S + [H], 105.5
- S-H: CS(=O)(=O)CC=C[S] + [H], 80.6

### CS(=O)(=O)OC=CCO

- C-S: [CH3] + O=[S](=O)OC=CCO, 79.4
- O-S: C[S](=O)=O + [O]C=CCO, 56.5
- C-O: CS([O])(=O)=O + [CH]=CCO, 99.7
- C-C: [CH]=COS(C)(=O)=O + [CH2]O, 101.8
- C-O: [CH2]C=COS(C)(=O)=O + [OH], 79.9
- C-H: [CH2]S(=O)(=O)OC=CCO + [H], 105.1
- C-H: CS(=O)(=O)O[C]=CCO + [H], 110.4
- C-H: CS(=O)(=O)OC=[C]CO + [H], 111.4
- C-H: CS(=O)(=O)OC=C[CH]O + [H], 81.5
- O-H: CS(=O)(=O)OC=CC[O] + [H], 106.9